Conformers of O=CC(=O)CC(=O)c1ccccc1 (calculated, gas phase, atoms numbered as in the SMILES, hydrogens last, ±0.4 kJ/mol):

conformer: shape | ΔE (kJ/mol)
- 1: O1-C2-C3-O4 -161°; C2-C3-C5-C6 70°; C3-C5-C6-O7 2°; C5-C6-C8-C9 -179° | 0.00
- 2: O1-C2-C3-O4 161°; C2-C3-C5-C6 -69°; C3-C5-C6-O7 -5°; C5-C6-C8-C9 2° | 0.03
- 3: O1-C2-C3-O4 172°; C2-C3-C5-C6 164°; C3-C5-C6-O7 108°; C5-C6-C8-C9 175° | 7.58
- 4: O1-C2-C3-O4 -179°; C2-C3-C5-C6 -48°; C3-C5-C6-O7 134°; C5-C6-C8-C9 162° | 8.73